## Enthalpies of homolysis, calculated (isolated molecules, 298.15 K, ±0.6 kcal/mol)

### O=C(O)c1ccc2c(C(=O)O)c[nH]c2c1

bond: radicals formed; enthalpy of homolysis (kcal/mol)
N-H: O=C(O)C1=C[N]c2cc(C(=O)O)ccc21 + hydrogen atom, [H]; 96.6
C-C: O=[C]O + O=C(O)c1c[nH]c2c[c]ccc12; 108.0
C-O: O=[C]c1c[nH]c2cc(C(=O)O)ccc12 + hydroxyl radical, [OH]; 109.2
O-H: [O]C(=O)c1ccc2c(C(=O)O)c[nH]c2c1 + hydrogen atom, [H]; 109.3
C-O: O=[C]c1ccc2c(C(=O)O)c[nH]c2c1 + hydroxyl radical, [OH]; 109.4
O-H: [O]C(=O)c1c[nH]c2cc(C(=O)O)ccc12 + hydrogen atom, [H]; 110.1
C-H: O=C(O)c1[c]cc2c(C(=O)O)c[nH]c2c1 + hydrogen atom, [H]; 114.1
C-H: O=C(O)c1c[c]c2c(C(=O)O)c[nH]c2c1 + hydrogen atom, [H]; 115.1
C-H: O=C(O)c1[c]c2[nH]cc(C(=O)O)c2cc1 + hydrogen atom, [H]; 115.1
C-C: O=C(O)c1ccc2[c]c[nH]c2c1 + O=[C]O; 116.5
C-H: O=C(O)c1ccc2c(C(=O)O)[c][nH]c2c1 + hydrogen atom, [H]; 120.4

### O=C(O)c1ccc2c(C(F)(F)F)c[nH]c2c1

N-H: O=C(O)c1ccc2c(c1)[N]C=C2C(F)(F)F + hydrogen atom, [H]; 97.2
C-C: O=[C]O + FC(F)(F)c1c[nH]c2c[c]ccc12; 107.9
O-H: [O]C(=O)c1ccc2c(C(F)(F)F)c[nH]c2c1 + hydrogen atom, [H]; 109.5
C-O: O=[C]c1ccc2c(C(F)(F)F)c[nH]c2c1 + hydroxyl radical, [OH]; 109.5
C-H: O=C(O)c1[c]cc2c(C(F)(F)F)c[nH]c2c1 + hydrogen atom, [H]; 114.4
C-H: O=C(O)c1c[c]c2c(C(F)(F)F)c[nH]c2c1 + hydrogen atom, [H]; 114.5
C-H: O=C(O)c1[c]c2[nH]cc(C(F)(F)F)c2cc1 + hydrogen atom, [H]; 115.1
C-C: O=C(O)c1ccc2[c]c[nH]c2c1 + F[C](F)F; 118.6
C-H: O=C(O)c1ccc2c(C(F)(F)F)[c][nH]c2c1 + hydrogen atom, [H]; 120.8
C-F: O=C(O)c1ccc2c([C](F)F)c[nH]c2c1 + fluorine atom, [F]; 121.1